Vibrations (calculated, gas phase, harmonic)

N[C@@H]1CS[C@@H]([N+](=O)[O-])O[C@H]1S(N)(=O)=O, C4H9N3O5S2

Vibrational wavenumbers, cm⁻¹: 29, 52, 69, 106, 110, 196, 203, 231, 244, 266, 279, 301, 336, 382, 394, 411, 430, 462, 479, 514, 555, 569, 610, 657, 775, 788, 814, 834, 859, 893, 917, 974, 1021, 1034, 1083, 1091, 1114, 1157, 1183, 1206, 1252, 1267, 1274, 1295, 1305, 1358, 1378, 1390, 1421, 1436, 1473, 1594, 1629, 1670, 3018, 3022, 3030, 3051, 3113, 3503, 3534, 3592, 3655
Zero-point energy: 436.0 kJ/mol
Entropy at 298.15 K (vibrations below 60 cm^-1 counted as 60): 493.5 J/(mol K)
Rotational constants (GHz): 0.872, 0.434, 0.316

N[C@@H]1CS[C@@H]2N[C@@H](OCc3cnnc(S(N)(=O)=O)c3)O[C@@H]2C1, C11H17N5O4S2

Vibrational wavenumbers, cm⁻¹: 15, 19, 25, 32, 56, 86, 98, 123, 143, 179, 208, 222, 243, 265, 285, 298, 304, 312, 324, 346, 362, 383, 389, 405, 434, 443, 452, 480, 523, 553, 583, 584, 597, 666, 676, 684, 719, 744, 752, 765, 788, 802, 857, 879, 884, 900, 911, 914, 946, 959, 962, 964, 1009, 1015, 1029, 1046, 1056, 1083, 1100, 1105, 1122, 1128, 1137, 1142, 1149, 1171, 1206, 1217, 1223, 1253, 1274, 1278, 1294, 1300, 1304, 1338, 1355, 1376, 1387, 1393, 1398, 1405, 1417, 1420, 1421, 1445, 1448, 1469, 1474, 1494, 1583, 1604, 1632, 1659, 3019, 3043, 3051, 3053, 3058, 3064, 3082, 3098, 3100, 3132, 3182, 3205, 3493, 3528, 3578, 3600, 3638
Zero-point energy: 806.4 kJ/mol
Entropy at 298.15 K (vibrations below 60 cm^-1 counted as 60): 613.1 J/(mol K)
Rotational constants (GHz): 0.382, 0.168, 0.152

N[C@@H]1CS[C@@H]2N[C@H](OCc3cnnc(S(N)(=O)=O)c3)O[C@@H]2C1, C11H17N5O4S2

Vibrational wavenumbers, cm⁻¹: 6, 14, 29, 43, 62, 98, 104, 119, 150, 154, 175, 196, 208, 230, 244, 274, 287, 293, 295, 341, 366, 377, 399, 403, 420, 444, 469, 479, 493, 518, 534, 568, 584, 595, 614, 657, 738, 740, 764, 772, 819, 836, 854, 882, 889, 909, 917, 940, 944, 972, 975, 1014, 1034, 1044, 1048, 1066, 1067, 1083, 1087, 1103, 1108, 1116, 1141, 1142, 1156, 1181, 1192, 1202, 1233, 1258, 1271, 1276, 1289, 1302, 1305, 1322, 1342, 1371, 1386, 1389, 1402, 1408, 1416, 1428, 1439, 1441, 1458, 1467, 1499, 1512, 1576, 1584, 1633, 1658, 2973, 2997, 3002, 3010, 3041, 3045, 3058, 3098, 3114, 3118, 3204, 3224, 3499, 3551, 3586, 3596, 3674
Zero-point energy: 804.1 kJ/mol
Entropy at 298.15 K (vibrations below 60 cm^-1 counted as 60): 624.8 J/(mol K)
Rotational constants (GHz): 0.645, 0.085, 0.081

N[C@@H]1CSC[C@H](C=O)c2ccccc21, C11H13NOS

Vibrational wavenumbers, cm⁻¹: 68, 88, 104, 155, 168, 208, 243, 273, 299, 303, 314, 343, 376, 402, 470, 523, 559, 586, 613, 641, 741, 757, 767, 777, 784, 827, 860, 892, 893, 925, 965, 980, 1006, 1016, 1020, 1072, 1086, 1101, 1125, 1166, 1182, 1196, 1202, 1224, 1242, 1246, 1291, 1303, 1320, 1329, 1347, 1371, 1410, 1415, 1461, 1471, 1486, 1529, 1627, 1650, 1658, 1779, 2929, 2986, 3002, 3047, 3057, 3103, 3116, 3170, 3188, 3203, 3212, 3493, 3580
Zero-point energy: 582.1 kJ/mol
Entropy at 298.15 K (vibrations below 60 cm^-1 counted as 60): 457.4 J/(mol K)
Rotational constants (GHz): 0.710, 0.646, 0.374

N[C@@H]1CSC[C@@H]1CCO, C6H13NOS

Vibrational wavenumbers, cm⁻¹: 62, 114, 143, 219, 242, 254, 321, 344, 415, 436, 482, 595, 631, 718, 744, 775, 820, 869, 883, 922, 944, 946, 997, 1030, 1055, 1078, 1110, 1118, 1141, 1190, 1199, 1231, 1256, 1266, 1293, 1304, 1367, 1381, 1401, 1419, 1423, 1470, 1490, 1504, 1512, 1517, 1661, 2990, 3013, 3026, 3059, 3067, 3071, 3073, 3085, 3121, 3123, 3475, 3558, 3562
Zero-point energy: 511.5 kJ/mol
Entropy at 298.15 K (vibrations below 60 cm^-1 counted as 60): 395.7 J/(mol K)
Rotational constants (GHz): 2.570, 0.915, 0.806

N[C@@H]1CSC[C@@H]2CC[C@@H](Oc3cnnc4ccccc34)[C@@H]21, C16H19N3OS

Vibrational wavenumbers, cm⁻¹: 23, 44, 45, 104, 121, 138, 163, 178, 197, 211, 235, 268, 287, 298, 314, 335, 372, 394, 432, 460, 479, 506, 512, 546, 573, 604, 616, 626, 659, 667, 723, 739, 750, 767, 782, 795, 803, 826, 830, 848, 883, 888, 892, 902, 910, 928, 953, 986, 987, 1007, 1012, 1030, 1035, 1060, 1077, 1091, 1095, 1100, 1124, 1131, 1166, 1169, 1183, 1204, 1210, 1225, 1231, 1259, 1266, 1274, 1275, 1301, 1309, 1310, 1320, 1327, 1335, 1348, 1366, 1373, 1393, 1398, 1417, 1427, 1450, 1461, 1471, 1479, 1483, 1516, 1541, 1584, 1618, 1663, 1666, 3012, 3019, 3035, 3042, 3050, 3060, 3078, 3087, 3099, 3103, 3103, 3141, 3187, 3199, 3212, 3216, 3220, 3478, 3569
Zero-point energy: 875.0 kJ/mol
Entropy at 298.15 K (vibrations below 60 cm^-1 counted as 60): 551.1 J/(mol K)
Rotational constants (GHz): 0.646, 0.153, 0.142